## Reaction enthalpies from bond strengths, computed (gas phase, 298.15 K, bond dissociation enthalpies in kJ/mol, from a machine-learned potential, ±2 kJ/mol)

CCCC(=O)CBr + Cl (hydrogen chloride) -> CCCC(=O)Cl + CBr (bromomethane)
Broken: C-C in CCCC(=O)CBr 339.9, Cl-H in Cl (hydrogen chloride) 431.1
Formed: C-Cl in CCCC(=O)Cl 354.5, C-H in CBr (bromomethane) 420.9
ΔH = 771.0 - 775.4 = -4.4 kJ/mol

CC1(C(=O)O)CCSC1 + ClCl (chlorine) -> CC1(Cl)CCSC1 + O=C(O)Cl
Broken: C-C in CC1(C(=O)O)CCSC1 373.3, Cl-Cl in ClCl (chlorine) 242.0
Formed: C-Cl in CC1(Cl)CCSC1 351.2, C-Cl in O=C(O)Cl 352.0
ΔH = 615.3 - 703.2 = -87.9 kJ/mol